Calculated effects of one substituent (gas phase, 298.15 K, from a machine-learned potential, ±0.6 kcal/mol):

Deprotonation enthalpy:

| substituent | molecule | product | deprotonation enthalpy (kcal/mol) |
| --- | --- | --- | --- |
| acetoxy | CC(=O)OC(CO)C[N+](=O)[O-] | CC(=O)OC([CH-][N+](=O)[O-])CO | 342.1 |
| H | O=[N+]([O-])CCCO | O=[N+]([O-])[CH-]CCO | 345.5 |
| 4-pyridyl | O=[N+]([O-])CC(CO)c1ccncc1 | O=[N+]([O-])[CH-]C(CO)c1ccncc1 | 338.8 |
| chloromethyl | O=[N+]([O-])CC(CO)CCl | O=[N+]([O-])[CH-]C(CO)CCl | 342.2 |
| amino | NC(CO)C[N+](=O)[O-] | NC([CH-][N+](=O)[O-])CO | 345.0 |
| difluoromethyl | O=[N+]([O-])CC(CO)C(F)F | O=[N+]([O-])[CH-]C(CO)C(F)F | 340.1 |

Proton affinity:

| substituent | molecule | product | proton affinity (kcal/mol) |
| --- | --- | --- | --- |
| isopropyl | CC(C)C(NC(=O)c1ccccc1)S(C)(=O)=O | CC(C)C(NC(=[OH+])c1ccccc1)S(C)(=O)=O | 213.1 |
| trifluoromethyl | CS(=O)(=O)C(NC(=O)c1ccccc1)C(F)(F)F | CS(=O)(=O)C(NC(=[OH+])c1ccccc1)C(F)(F)F | 210.2 |
| carbamoyl | CS(=O)(=O)C(NC(=O)c1ccccc1)C(N)=O | CS(=O)(=O)C(NC(=[OH+])c1ccccc1)C(N)=O | 211.4 |
| acetamido | CC(=O)NC(NC(=O)c1ccccc1)S(C)(=O)=O | CC(=O)NC(NC(=[OH+])c1ccccc1)S(C)(=O)=O | 214.0 |
| acetoxy | CC(=O)OC(NC(=O)c1ccccc1)S(C)(=O)=O | CC(=O)OC(NC(=[OH+])c1ccccc1)S(C)(=O)=O | 218.5 |
| chloro | CS(=O)(=O)C(Cl)NC(=O)c1ccccc1 | CS(=O)(=O)C(Cl)NC(=[OH+])c1ccccc1 | 208.1 |
| cyclopropyl | CS(=O)(=O)C(NC(=O)c1ccccc1)C1CC1 | CS(=O)(=O)C(NC(=[OH+])c1ccccc1)C1CC1 | 217.6 |
| H | CS(=O)(=O)CNC(=O)c1ccccc1 | CS(=O)(=O)CNC(=[OH+])c1ccccc1 | 213.9 |
| cyano | CS(=O)(=O)C(C#N)NC(=O)c1ccccc1 | CS(=O)(=O)C(C#N)NC(=[OH+])c1ccccc1 | 207.3 |
| formyl | CS(=O)(=O)C(C=O)NC(=O)c1ccccc1 | CS(=O)(=O)C(C=O)NC(=[OH+])c1ccccc1 | 211.7 |
| ethyl | CCC(NC(=O)c1ccccc1)S(C)(=O)=O | CCC(NC(=[OH+])c1ccccc1)S(C)(=O)=O | 215.0 |
| aminomethyl | CS(=O)(=O)C(CN)NC(=O)c1ccccc1 | CS(=O)(=O)C(CN)NC(=[OH+])c1ccccc1 | 216.1 |
| methylsulfonyl | CS(=O)(=O)C(NC(=O)c1ccccc1)S(C)(=O)=O | CS(=O)(=O)C(NC(=[OH+])c1ccccc1)S(C)(=O)=O | 213.2 |
| methoxy | COC(NC(=O)c1ccccc1)S(C)(=O)=O | COC(NC(=[OH+])c1ccccc1)S(C)(=O)=O | 217.1 |
| ethynyl | C#CC(NC(=O)c1ccccc1)S(C)(=O)=O | C#CC(NC(=[OH+])c1ccccc1)S(C)(=O)=O | 212.5 |
| methoxycarbonyl | COC(=O)C(NC(=O)c1ccccc1)S(C)(=O)=O | COC(=O)C(NC(=[OH+])c1ccccc1)S(C)(=O)=O | 218.2 |
| dimethylamino | CN(C)C(NC(=O)c1ccccc1)S(C)(=O)=O | CN(C)C(NC(=[OH+])c1ccccc1)S(C)(=O)=O | 218.5 |
| amino | CS(=O)(=O)C(N)NC(=O)c1ccccc1 | CS(=O)(=O)C(N)NC(=[OH+])c1ccccc1 | 217.4 |
| carboxy | CS(=O)(=O)C(NC(=O)c1ccccc1)C(=O)O | CS(=O)(=O)C(NC(=[OH+])c1ccccc1)C(=O)O | 212.1 |
| vinyl | C=CC(NC(=O)c1ccccc1)S(C)(=O)=O | C=CC(NC(=[OH+])c1ccccc1)S(C)(=O)=O | 217.6 |
| mercapto | CS(=O)(=O)C(S)NC(=O)c1ccccc1 | CS(=O)(=O)C(S)NC(=[OH+])c1ccccc1 | 211.5 |
| tert-butyl | CC(C)(C)C(NC(=O)c1ccccc1)S(C)(=O)=O | CC(C)(C)C(NC(=[OH+])c1ccccc1)S(C)(=O)=O | 213.9 |
| methyl | CC(NC(=O)c1ccccc1)S(C)(=O)=O | CC(NC(=[OH+])c1ccccc1)S(C)(=O)=O | 216.3 |
| acetyl | CC(=O)C(NC(=O)c1ccccc1)S(C)(=O)=O | CC(=O)C(NC(=[OH+])c1ccccc1)S(C)(=O)=O | 210.8 |
| bromo | CS(=O)(=O)C(Br)NC(=O)c1ccccc1 | CS(=O)(=O)C(Br)NC(=[OH+])c1ccccc1 | 211.8 |
| hydroxy | CS(=O)(=O)C(O)NC(=O)c1ccccc1 | CS(=O)(=O)C(O)NC(=[OH+])c1ccccc1 | 214.2 |
| nitro | CS(=O)(=O)C(NC(=O)c1ccccc1)[N+](=O)[O-] | CS(=O)(=O)C(NC(=[OH+])c1ccccc1)[N+](=O)[O-] | 206.1 |
| methylthio | CSC(NC(=O)c1ccccc1)S(C)(=O)=O | CSC(NC(=[OH+])c1ccccc1)S(C)(=O)=O | 217.2 |
| fluoro | CS(=O)(=O)C(F)NC(=O)c1ccccc1 | CS(=O)(=O)C(F)NC(=[OH+])c1ccccc1 | 206.3 |
| hydroxymethyl | CS(=O)(=O)C(CO)NC(=O)c1ccccc1 | CS(=O)(=O)C(CO)NC(=[OH+])c1ccccc1 | 215.0 |